## Calculated conformers (isolated molecules, atoms numbered as in the SMILES, hydrogens last, ±0.4 kJ/mol)

### CN[C@H]1CN[C@@H](N(C)c2nnn[nH]2)[C@@H]1C(=O)OC

conformer	shape	relative energy (kJ/mol)
1	C1-N2-C3-C4 172°; N5-C6-N7-C8 -128°; C6-N7-C9-N10 166°; C6-C14-C15-O16 -105°; C14-C15-O17-C18 -177°; hydrogen bond N13-H···N2 1.82 Å	0.0
2	C1-N2-C3-C4 169°; N5-C6-N7-C8 -82°; C6-N7-C9-N10 -152°; C6-C14-C15-O16 -131°; C14-C15-O17-C18 178°; hydrogen bond N13-H···N2 1.83 Å	7.9
3	C1-N2-C3-C4 174°; N5-C6-N7-C8 -91°; C6-N7-C9-N10 12°; C6-C14-C15-O16 -23°; C14-C15-O17-C18 177°	12.3
4	C1-N2-C3-C4 63°; N5-C6-N7-C8 30°; C6-N7-C9-N10 152°; C6-C14-C15-O16 -34°; C14-C15-O17-C18 178°; hydrogen bond N13-H···O16 2.09 Å	13.0
5	C1-N2-C3-C4 176°; N5-C6-N7-C8 -137°; C6-N7-C9-N10 -14°; C6-C14-C15-O16 9°; C14-C15-O17-C18 -178°; hydrogen bond N5-H···N10 2.27 Å	15.8

### CN[C@H]1CN[C@H](/N=C/[C@]23CC[C@H]2CC[C@@H](O)C3)[C@H]1S(N)(=O)=O

conformer	shape	relative energy (kJ/mol)
1	C1-N2-C3-C4 72°; N5-C6-N7-C8 136°; N7-C8-C9-C10 -131°; C14-C15-O16-H43 177°; C6-C18-S19-N20 -172°; C8 on C9 axial; C10 on C9 axial; C11 on C12 axial; O16 on C15 equatorial; hydrogen bond N2-H···O21 2.25 Å; hydrogen bond N20-H···N2 2.26 Å	0.0
2	C1-N2-C3-C4 163°; N5-C6-N7-C8 128°; N7-C8-C9-C10 43°; C14-C15-O16-H43 -58°; C6-C18-S19-N20 78°; C8 on C9 axial; C10 on C9 axial; C11 on C12 axial; O16 on C15 equatorial; hydrogen bond N20-H···N2 2.23 Å	4.2
3	C1-N2-C3-C4 85°; N5-C6-N7-C8 140°; N7-C8-C9-C10 -1°; C14-C15-O16-H43 -173°; C6-C18-S19-N20 58°; hydrogen bond N20-H···N2 2.25 Å	12.6
4	C1-N2-C3-C4 71°; N5-C6-N7-C8 136°; N7-C8-C9-C10 -129°; C14-C15-O16-H43 56°; C6-C18-S19-N20 -175°; hydrogen bond N2-H···O21 2.27 Å; hydrogen bond N20-H···N2 2.18 Å	12.9
5	C1-N2-C3-C4 53°; N5-C6-N7-C8 127°; N7-C8-C9-C10 34°; C14-C15-O16-H43 -57°; C6-C18-S19-N20 59°; C8 on C9 axial; C10 on C9 axial; C11 on C12 axial; O16 on C15 equatorial; hydrogen bond N2-H···O21 2.22 Å; hydrogen bond N20-H···N5 2.22 Å	23.1

### CN[C@H]1CN[C@H](/N=C/[C@@]23CC[C@@H]2CC[C@H](O)C3)[C@H]1S(N)(=O)=O

conformer	shape	relative energy (kJ/mol)
1	C1-N2-C3-C4 71°; N5-C6-N7-C8 134°; N7-C8-C9-C10 -110°; C14-C15-O16-H43 57°; C6-C18-S19-N20 -176°; C8 on C9 axial; C10 on C9 axial; C11 on C12 axial; O16 on C15 equatorial; hydrogen bond N2-H···O22 2.27 Å; hydrogen bond N20-H···N2 2.18 Å	0.0
2	C1-N2-C3-C4 83°; N5-C6-N7-C8 136°; N7-C8-C9-C10 -115°; C14-C15-O16-H43 -59°; C6-C18-S19-N20 59°; C8 on C9 axial; C10 on C9 axial; C11 on C12 axial; O16 on C15 equatorial; hydrogen bond N20-H···N2 2.29 Å	2.7
3	C1-N2-C3-C4 66°; N5-C6-N7-C8 140°; N7-C8-C9-C10 30°; C14-C15-O16-H43 176°; C6-C18-S19-N20 -180°; hydrogen bond N2-H···O22 2.29 Å; hydrogen bond N20-H···N2 2.20 Å	4.0
4	C1-N2-C3-C4 75°; N5-C6-N7-C8 125°; N7-C8-C9-C10 9°; C14-C15-O16-H43 57°; C6-C18-S19-N20 -167°; C8 on C9 axial; C10 on C9 axial; C11 on C12 axial; O16 on C15 equatorial; hydrogen bond N2-H···O21 2.27 Å; hydrogen bond N20-H···N2 2.24 Å	14.2
5	C1-N2-C3-C4 67°; N5-C6-N7-C8 136°; N7-C8-C9-C10 -50°; C14-C15-O16-H43 64°; C6-C18-S19-N20 66°; hydrogen bond N2-H···O22 2.27 Å; hydrogen bond N20-H···N2 2.28 Å	17.6

### CN[C@H]1CN[C@H](/N=C\[C@]23CC[C@@H]2CC[C@H](O)C3)[C@H]1S(N)(=O)=O

conformer	shape	relative energy (kJ/mol)
1	C1-N2-C3-C4 73°; N5-C6-N7-C8 149°; N7-C8-C9-C10 -108°; C14-C15-O16-H43 -155°; C6-C18-S19-N20 -166°; hydrogen bond N2-H···O22 2.24 Å; hydrogen bond O16-H···O21 2.13 Å; hydrogen bond N20-H···N2 2.24 Å	0.0
2	C1-N2-C3-C4 58°; N5-C6-N7-C8 115°; N7-C8-C9-C10 -67°; C14-C15-O16-H43 52°; C6-C18-S19-N20 -70°; C8 on C9 axial; C10 on C9 equatorial; C11 on C12 equatorial; O16 on C15 axial	8.1

### CN[C@H]1CN[C@H](NC(C)=O)[C@H]2CC[C@H]21

conformer	shape	relative energy (kJ/mol)
1	C1-N2-C3-C4 171°; N5-C6-N7-C8 72°; C6-N7-C8-C9 -178°	0.0
2	C1-N2-C3-C4 171°; N5-C6-N7-C8 61°; C6-N7-C8-C9 -178°	9.1
3	C1-N2-C3-C4 68°; N5-C6-N7-C8 63°; C6-N7-C8-C9 179°	11.2
4	C1-N2-C3-C4 72°; N5-C6-N7-C8 137°; C6-N7-C8-C9 -173°	13.4
5	C1-N2-C3-C4 172°; N5-C6-N7-C8 -179°; C6-N7-C8-C9 -173°	15.0

### CN[C@H]1CN[C@H](NC(C)=O)[C@@H]2CC[C@H]21

conformer	shape	relative energy (kJ/mol)
1	C1-N2-C3-C4 79°; N5-C6-N7-C8 159°; C6-N7-C8-C9 -168°; N2 on C3 axial; N7 on C6 axial; C12 on C11 equatorial; C13 on C14 equatorial	0.0
2	C1-N2-C3-C4 160°; N5-C6-N7-C8 163°; C6-N7-C8-C9 177°	4.5
3	C1-N2-C3-C4 69°; N5-C6-N7-C8 163°; C6-N7-C8-C9 179°	4.9
4	C1-N2-C3-C4 68°; N5-C6-N7-C8 164°; C6-N7-C8-C9 178°	6.1
5	C1-N2-C3-C4 157°; N5-C6-N7-C8 158°; C6-N7-C8-C9 -169°; N2 on C3 axial; N7 on C6 axial; C12 on C11 equatorial; C13 on C14 equatorial	7.4